Computed reaction energies (gas phase, 298.15 K, ±0.5 kcal/mol)

reaction                                                                  type                                          reaction enthalpy (kcal/mol)
C=C=CCB(O)O + hydrogen bromide (Br) → C=CC(Br)CB(O)O                      addition of hydrogen bromide to the C=C bond  -27.5
C=C=CCB(O)O + water (O) → CC(O)=CCB(O)O                                   addition of water to the C=C bond             -28.1
C=C=CCB(O)O + chlorine (ClCl) → C=C=CC(Cl)B(O)O + hydrogen chloride (Cl)  chlorination of a saturated carbon            -27.7
C=C=CCB(O)O + bromine (BrBr) → OB(O)CC=C(Br)CBr                           addition of bromine to the C=C bond           -39.3
C=C=CCB(O)O + methane (C) → allene (C=C=C) + CCB(O)O                      exchange of groups with methane               6.0
C=C=CCB(O)O + methane (C) → C=C=CC + CB(O)O                               exchange of groups with methane               2.2
C=C=CCB(O)O + hydrogen bromide (Br) → CC(Br)=CCB(O)O                      addition of hydrogen bromide to the C=C bond  -30.7
C=C=CCB(O)O + hydrogen ([H][H]) → CC=CCB(O)O                              hydrogenation of the C=C bond                 -41.3